## Molecules in contact, calculated (gas phase, best geometry found, against the relaxed molecules far apart, from a machine-learned potential, ±0.004 eV)

pair	energy gained on contact (eV)
dimethyl sulfone, CS(C)(=O)=O with methylphosphine, CP	0.222
CC[SiH2]P(C)C with benzene, c1ccccc1	0.179
C=CNC(=O)O with ethanol, CCO	0.447
C[SiH2]CS with dimethyl sulfide, CSC	0.147